Proton affinities, calculated (isolated molecules, 298.15 K, ±2 kJ/mol)

CN(C)CC(N)(O)Cl

ion formed: atom, proton affinity (kJ/mol)
C[NH+](C)CC(N)(O)Cl: N, 957.4
CN(C)CC([NH3+])(O)Cl: N, 902.4

C=Cc1cscc1C#N

C=Cc1cscc1C#[NH+]: N, 815.3

CN=CCS(C)(=O)=O

C[NH+]=CCS(C)(=O)=O: N, 918.3

CC(C)c1cc(CN)nc(O)n1

CC(C)c1cc(CN)[nH+]c(O)n1: N, 967.9
CC(C)c1cc(CN)nc(O)[nH+]1: N, 951.1
CC(C)c1cc(C[NH3+])nc(O)n1: N, 946.0
CC(C)c1cc(CN)nc([OH2+])n1: O, 769.0